**Calculated tautomers (isolated molecules, 298.15 K, ±1.2 kJ/mol)**

{"tautomer_a": "C=C(O)OCBr", "tautomer_b": "CC(=O)OCBr", "delta_h_a_to_b_kj_per_mol": -99.2, "delta_g_a_to_b_kj_per_mol": -103.3}